Reaction energies, calculated (isolated molecules, 298.15 K, ±0.8 kcal/mol):

reaction: type | heat of reaction (kcal/mol) | Gibbs energy of reaction (kcal/mol) | log10 K
- OCc1cc(O)c(Cl)[nH]1 + hydrogen chloride, Cl = OCc1cc(O)c[nH]1 + chlorine, ClCl: reverse of the chlorination of the aromatic ring | 27.9 | 27.3 | -20.0
- OCc1cc2c(Cl)cccc2cc1COC(F)(F)F + hydrogen chloride, Cl = OCc1cc2ccccc2cc1COC(F)(F)F + chlorine, ClCl: reverse of the chlorination of the aromatic ring | 29.0 | 28.6 | -20.9